Bond strengths, calculated (gas phase, 298.15 K, ±2 kJ/mol)

C=CCOc1cccc(N)c1

bond	radicals formed	bond dissociation enthalpy (kJ/mol)
C-C	[CH]=C (vinyl radical) + [CH2]Oc1cccc(N)c1	409.1
C-O	[CH2]C=C (allyl radical) + Nc1cccc([O])c1	213.2
C-O	C=CC[O] + Nc1c[c]ccc1	426.2
C-N	C=CCOc1c[c]ccc1 + [NH2] (amino radical)	435.5
C-H	[CH]=CCOc1cccc(N)c1 + [H] (hydrogen atom)	466.7
C-H	C=[C]COc1cccc(N)c1 + [H] (hydrogen atom)	456.5
C-H	C=C[CH]Oc1cccc(N)c1 + [H] (hydrogen atom)	341.6
C-H	C=CCOc1[c]ccc(N)c1 + [H] (hydrogen atom)	475.0
C-H	C=CCOc1c[c]cc(N)c1 + [H] (hydrogen atom)	470.0
C-H	C=CCOc1cc[c]c(N)c1 + [H] (hydrogen atom)	477.7
N-H	C=CCOc1cccc([NH])c1 + [H] (hydrogen atom)	378.3
C-H	C=CCOc1[c]c(N)ccc1 + [H] (hydrogen atom)	475.0

C=CCOc1cccc(OC(C)=O)c1

bond	radicals formed	bond dissociation enthalpy (kJ/mol)
C-C	[CH]=C (vinyl radical) + [CH2]Oc1cccc(OC(C)=O)c1	409.6
C-O	[CH2]C=C (allyl radical) + CC(=O)Oc1cccc([O])c1	217.3
C-O	C=CC[O] + CC(=O)Oc1c[c]ccc1	427.7
C-O	C=CCOc1c[c]ccc1 + CC([O])=O	417.7
C-O	C=CCOc1cccc([O])c1 + C[C]=O (acetyl radical)	313.2
C-C	C=CCOc1cccc(O[C]=O)c1 + [CH3] (methyl radical)	389.0
C-H	[CH]=CCOc1cccc(OC(C)=O)c1 + [H] (hydrogen atom)	466.8
C-H	C=[C]COc1cccc(OC(C)=O)c1 + [H] (hydrogen atom)	455.3
C-H	C=C[CH]Oc1cccc(OC(C)=O)c1 + [H] (hydrogen atom)	342.2
C-H	C=CCOc1[c]ccc(OC(C)=O)c1 + [H] (hydrogen atom)	474.8
C-H	C=CCOc1c[c]cc(OC(C)=O)c1 + [H] (hydrogen atom)	472.8
C-H	C=CCOc1cc[c]c(OC(C)=O)c1 + [H] (hydrogen atom)	480.8
C-H	[CH2]C(=O)Oc1cccc(OCC=C)c1 + [H] (hydrogen atom)	412.1
C-H	C=CCOc1[c]c(OC(C)=O)ccc1 + [H] (hydrogen atom)	468.7